Computed bond dissociation enthalpy by substituent (gas phase, 298.15 K, machine-learned potential, ±0.5 kcal/mol)

substituent: molecule, product, bond dissociation enthalpy (kcal/mol)
- aminomethyl: NCCC(N)CCl, [NH]C(CCl)CCN + [H], 101.0
- amino: NCC(N)CCl, [NH]C(CN)CCl + [H], 101.0
- dimethylamino: CN(C)CC(N)CCl, CN(C)CC([NH])CCl + [H], 101.3
- isopropyl: CC(C)CC(N)CCl, CC(C)CC([NH])CCl + [H], 101.3
- phenyl: NC(CCl)Cc1ccccc1, [NH]C(CCl)Cc1ccccc1 + [H], 101.5
- H: CC(N)CCl, CC([NH])CCl + [H], 101.6
- cyclopropyl: NC(CCl)CC1CC1, [NH]C(CCl)CC1CC1 + [H], 101.6
- chloro: NC(CCl)CCl, [NH]C(CCl)CCl + [H], 102.0
- bromo: NC(CCl)CBr, [NH]C(CCl)CBr + [H], 102.2
- ethynyl: C#CCC(N)CCl, C#CCC([NH])CCl + [H], 102.3
- cyano: N#CCC(N)CCl, N#CCC([NH])CCl + [H], 102.4
- nitro: NC(CCl)C[N+](=O)[O-], [NH]C(CCl)C[N+](=O)[O-] + [H], 103.5

- methylsulfonyl: CS(=O)(=O)CC(O)CC#N, CS(=O)(=O)C[C](O)CC#N + [H], 92.4
- acetamido: CC(=O)NCC(O)CC#N, CC(=O)NC[C](O)CC#N + [H], 94.0
- fluoromethyl: N#CCC(O)CCF, N#CC[C](O)CCF + [H], 94.2
- acetyl: CC(=O)CC(O)CC#N, CC(=O)C[C](O)CC#N + [H], 94.2
- benzyl: N#CCC(O)CCc1ccccc1, N#CC[C](O)CCc1ccccc1 + [H], 94.5
- phenyl: N#CCC(O)Cc1ccccc1, N#CC[C](O)Cc1ccccc1 + [H], 95.2
- H: CC(O)CC#N, C[C](O)CC#N + [H], 95.3
- methoxy: COCC(O)CC#N, COC[C](O)CC#N + [H], 95.7
- methyl: CCC(O)CC#N, CC[C](O)CC#N + [H], 95.9
- cyano: N#CCC(O)CC#N, N#CC[C](O)CC#N + [H], 96.3

- amino: NCCC(Cl)CN, NCC[C](Cl)CN + [H], 95.6
- carbamoyl: NCC(Cl)CCC(N)=O, NC[C](Cl)CCC(N)=O + [H], 96.4
- allyl: C=CCCCC(Cl)CN, C=CCCC[C](Cl)CN + [H], 96.8
- hydroxymethyl: NCC(Cl)CCCO, NC[C](Cl)CCCO + [H], 96.9
- ethyl: CCCCC(Cl)CN, CCCC[C](Cl)CN + [H], 97.3
- H: CCC(Cl)CN, CC[C](Cl)CN + [H], 97.4
- cyanomethyl: N#CCCCC(Cl)CN, N#CCCC[C](Cl)CN + [H], 97.5